# Computed conformers (gas phase, atoms numbered as in the SMILES, hydrogens last, from a machine-learned potential, ±0.1 kcal/mol)

## COC(=O)c1cccc(NS(=O)(=O)c2ncc[nH]2)c1

conformer: shape | energy above the lowest (kcal/mol)
- 1: C1-O2-C3-O4 0°; O2-C3-C5-C6 -180°; C8-C9-N10-S11 -75°; C9-N10-S11-O12 -171°; N10-S11-C14-N15 -57° | 0.00
- 2: C1-O2-C3-O4 0°; O2-C3-C5-C6 -1°; C8-C9-N10-S11 -73°; C9-N10-S11-O12 55°; N10-S11-C14-N15 -57° | 0.19
- 3: C1-O2-C3-O4 0°; O2-C3-C5-C6 179°; C8-C9-N10-S11 -109°; C9-N10-S11-O12 -56°; N10-S11-C14-N15 56° | 0.22
- 4: C1-O2-C3-O4 0°; O2-C3-C5-C6 0°; C8-C9-N10-S11 -110°; C9-N10-S11-O12 -56°; N10-S11-C14-N15 56° | 0.68

## CN(C)CP(C)(C)=O

- 1: C1-N2-C4-P5 161°; N2-C4-P5-C6 -173° | 0.00
- 2: C1-N2-C4-P5 -117°; N2-C4-P5-C6 -55° | 1.31
- 3: C1-N2-C4-P5 57°; N2-C4-P5-C6 161° | 2.68
- 4: C1-N2-C4-P5 -58°; N2-C4-P5-C6 97° | 3.90
- 5: C1-N2-C4-P5 58°; N2-C4-P5-C6 -73° | 4.75

## CC(=O)NN[C@H](C(N)=O)C(=O)O

- 1: C1-C2-N4-N5 175°; C2-N4-N5-C6 112°; N4-N5-C6-C7 50°; N5-C6-C7-N8 -169°; C6-C7-N8-H19 178°; hydrogen bond N4-H···O9 2.14 Å; hydrogen bond N8-H···O11 1.94 Å; hydrogen bond O12-H···O3 1.78 Å | 0.00
- 2: C1-C2-N4-N5 173°; C2-N4-N5-C6 114°; N4-N5-C6-C7 50°; N5-C6-C7-N8 -168°; C6-C7-N8-H19 179°; hydrogen bond N4-H···O9 2.16 Å; hydrogen bond N8-H···O11 1.94 Å; hydrogen bond O12-H···O3 1.79 Å | 0.04
- 3: C1-C2-N4-N5 176°; C2-N4-N5-C6 110°; N4-N5-C6-C7 -102°; N5-C6-C7-N8 11°; C6-C7-N8-H19 177°; hydrogen bond N5-H···O11 2.09 Å; hydrogen bond N8-H···O3 1.91 Å; hydrogen bond O12-H···O9 1.67 Å | 0.17
- 4: C1-C2-N4-N5 14°; C2-N4-N5-C6 -131°; N4-N5-C6-C7 -83°; N5-C6-C7-N8 -172°; C6-C7-N8-H19 18°; hydrogen bond N8-H···O11 2.03 Å | 5.51
- 5: C1-C2-N4-N5 177°; C2-N4-N5-C6 -87°; N4-N5-C6-C7 -57°; N5-C6-C7-N8 -179°; C6-C7-N8-H19 16°; hydrogen bond N4-H···O9 2.12 Å; hydrogen bond N8-H···O11 2.22 Å | 5.52